## Heats of reaction (calculated, gas phase, 298.15 K, ±0.9 kcal/mol)

{"reaction": "CS(=O)CSC(=O)CCc1ccccc1 + chlorine, ClCl → CS(=O)CSC(=O)C(Cl)Cc1ccccc1 + hydrogen chloride, Cl", "delta_h_kcal_per_mol": -24.3, "gibbs_energy_of_reaction_kcal_per_mol": -23.9}